# Conformers, computed (isolated molecules, atoms numbered as in the SMILES, hydrogens last, ±0.004 eV)

## C=C/C=C(\C#N)C(=O)S

conformer	shape	ΔE (eV)
1	C1-C2-C3-C4 -180°; C3-C4-C7-O8 0°; C4-C7-S9-H14 -180°	0.000
2	C1-C2-C3-C4 -180°; C3-C4-C7-O8 0°; C4-C7-S9-H14 -1°	0.022
3	C1-C2-C3-C4 -180°; C3-C4-C7-O8 180°; C4-C7-S9-H14 180°	0.070
4	C1-C2-C3-C4 -17°; C3-C4-C7-O8 -2°; C4-C7-S9-H14 -179°	0.156
5	C1-C2-C3-C4 -179°; C3-C4-C7-O8 -150°; C4-C7-S9-H14 15°	0.191

## CC(C)(C)C=N

conformer	shape	ΔE (eV)
1	C1-C2-C5-N6 -121°	0.000
2	C1-C2-C5-N6 -179°	0.113

## COC(=O)[C@H]1C[C@H](C=O)CO1

conformer	shape	ΔE (eV)
1	C1-O2-C3-O4 1°; O2-C3-C5-C6 87°; C6-C7-C8-O9 7°	0.000
2	C1-O2-C3-O4 1°; O2-C3-C5-C6 92°; C6-C7-C8-O9 1°	0.031
3	C1-O2-C3-O4 0°; O2-C3-C5-C6 -165°; C6-C7-C8-O9 9°	0.071
4	C1-O2-C3-O4 2°; O2-C3-C5-C6 -90°; C6-C7-C8-O9 0°	0.077
5	C1-O2-C3-O4 1°; O2-C3-C5-C6 -85°; C6-C7-C8-O9 117°	0.080

## CC(C)(C)CNC(=O)[C@H](O)CC(N)=O

conformer	shape	ΔE (eV)
1	C1-C2-C5-N6 179°; C2-C5-N6-C7 -102°; C5-N6-C7-O8 -3°; N6-C7-C9-O10 -15°; C7-C9-O10-H28 -87°; hydrogen bond N6-H···O10 2.14 Å; hydrogen bond O10-H···O14 1.92 Å	0.000
2	C1-C2-C5-N6 60°; C2-C5-N6-C7 -102°; C5-N6-C7-O8 -1°; N6-C7-C9-O10 -5°; C7-C9-O10-H28 -174°; hydrogen bond O10-H···O14 1.92 Å	0.062
3	C1-C2-C5-N6 -179°; C2-C5-N6-C7 102°; C5-N6-C7-O8 2°; N6-C7-C9-O10 -172°; C7-C9-O10-H28 -4°; hydrogen bond N6-H···O14 1.91 Å; hydrogen bond O10-H···O8 1.90 Å	0.062
4	C1-C2-C5-N6 180°; C2-C5-N6-C7 -102°; C5-N6-C7-O8 -1°; N6-C7-C9-O10 -179°; C7-C9-O10-H28 1°; hydrogen bond N6-H···O14 1.88 Å; hydrogen bond O10-H···O8 1.89 Å	0.075
5	C1-C2-C5-N6 -180°; C2-C5-N6-C7 -106°; C5-N6-C7-O8 -1°; N6-C7-C9-O10 180°; C7-C9-O10-H28 2°; hydrogen bond N6-H···O14 1.87 Å; hydrogen bond O10-H···O8 1.90 Å	0.076

## C=CC/C=N/OC(=O)Cc1ccc(C#N)cc1

conformer	shape	ΔE (eV)
1	C1-C2-C3-C4 -116°; C2-C3-C4-N5 -111°; C4-N5-O6-C7 -166°; N5-O6-C7-O8 -178°; O6-C7-C9-C10 71°	0.000
2	C1-C2-C3-C4 117°; C2-C3-C4-N5 116°; C4-N5-O6-C7 -174°; N5-O6-C7-O8 -180°; O6-C7-C9-C10 75°	0.012
3	C1-C2-C3-C4 -117°; C2-C3-C4-N5 -115°; C4-N5-O6-C7 175°; N5-O6-C7-O8 180°; O6-C7-C9-C10 -76°	0.012
4	C1-C2-C3-C4 -116°; C2-C3-C4-N5 -118°; C4-N5-O6-C7 170°; N5-O6-C7-O8 0°; O6-C7-C9-C10 83°	0.021

## C=CC/C=N\OC(=O)Cc1ccc(C#N)cc1

conformer	shape	ΔE (eV)
1	C1-C2-C3-C4 -123°; C2-C3-C4-N5 -77°; C4-N5-O6-C7 166°; N5-O6-C7-O8 1°; O6-C7-C9-C10 52°	0.000
2	C1-C2-C3-C4 -13°; C2-C3-C4-N5 84°; C4-N5-O6-C7 -176°; N5-O6-C7-O8 -5°; O6-C7-C9-C10 -77°	0.022
3	C1-C2-C3-C4 113°; C2-C3-C4-N5 -91°; C4-N5-O6-C7 163°; N5-O6-C7-O8 -4°; O6-C7-C9-C10 66°	0.023
4	C1-C2-C3-C4 108°; C2-C3-C4-N5 -82°; C4-N5-O6-C7 164°; N5-O6-C7-O8 177°; O6-C7-C9-C10 -73°	0.029
5	C1-C2-C3-C4 -118°; C2-C3-C4-N5 -83°; C4-N5-O6-C7 -177°; N5-O6-C7-O8 -177°; O6-C7-C9-C10 175°	0.037